Calculated bonds broken and formed (isolated molecules, 298.15 K, bond dissociation enthalpies in kJ/mol, ±2 kJ/mol)

COC1CCCC(C)O1 + C -> CC1CCCC(C)O1 + CO; broken C-O in COC1CCCC(C)O1 380, C-H in C 438; formed C-C in CC1CCCC(C)O1 371, O-H in CO 438; ΔH 818 - 809 = 9 kJ/mol

COC1CCCC(CN)O1 + OO -> NCC1CCCC(O)O1 + COO; broken C-O in COC1CCCC(CN)O1 382, O-O in OO 210; formed C-O in NCC1CCCC(O)O1 417, O-O in COO 184; ΔH 592 - 601 = -9 kJ/mol